## Reaction enthalpies from bond strengths (calculated, isolated molecules, 298.15 K, bond dissociation enthalpies in kJ/mol, from a machine-learned potential, ±2 kJ/mol)

O=C(O)c1nccc(Cc2ccccc2)n1 + [H][H] → O + O=Cc1nccc(Cc2ccccc2)n1; broken O-C in O=C(O)c1nccc(Cc2ccccc2)n1 462.0, H-H in [H][H] 435.4; formed O-H in O 496.4, C-H in O=Cc1nccc(Cc2ccccc2)n1 383.6; ΔH 897.4 - 880.0 = 17.4 kJ/mol

O=C(O)c1ncccn1 + BrBr → Br + O=C(O)c1ncc(Br)cn1; broken H-C in O=C(O)c1ncccn1 482.2, Br-Br in BrBr 192.5; formed H-Br in Br 364.7, C-Br in O=C(O)c1ncc(Br)cn1 343.5; ΔH 674.7 - 708.2 = -33.5 kJ/mol

O=Cc1nccc(C(F)(F)F)n1 + F → O=Cc1nccc(F)n1 + FC(F)F; broken C-C in O=Cc1nccc(C(F)(F)F)n1 424.1, F-H in F 570.3; formed C-F in O=Cc1nccc(F)n1 526.5, C-H in FC(F)F 446.1; ΔH 994.4 - 972.6 = 21.8 kJ/mol

O=Cc1nccc(F)n1 + N → Nc1ccnc(C=O)n1 + F; broken C-F in O=Cc1nccc(F)n1 526.5, N-H in N 448.6; formed C-N in Nc1ccnc(C=O)n1 454.4, F-H in F 570.3; ΔH 975.1 - 1024.7 = -49.6 kJ/mol